## Geometry, computed (gas phase, Å, at the energy minimum)

45
C15H26N2O2
C 0.660 1.508 2.292
H 0.754 -0.211 3.554
H 0.479 -3.294 1.616
H -0.003 2.062 2.953
H 0.135 -0.039 -4.244
H -3.693 -0.037 -0.229
H -1.501 0.431 0.728
H -2.498 -1.273 -2.067
O 0.575 -1.557 -0.507
C -3.726 0.731 -1.004
H 2.382 1.591 3.649
H -1.201 2.515 -3.242
C -1.641 -0.676 -2.379
H 4.091 -1.040 2.246
H 2.551 -2.315 0.848
H -0.072 2.106 -1.101
C 2.191 1.542 2.576
C -0.719 0.638 -4.169
H -0.777 -1.338 -2.394
H -0.930 1.008 -5.172
C 0.863 -2.438 2.170
H 2.274 0.125 0.967
N -1.138 -0.142 -0.018
H -2.683 0.439 -3.716
C -1.364 0.425 -1.351
C -0.186 1.279 -1.804
H 3.010 -1.138 3.636
C 0.768 -0.024 2.474
H 2.848 -3.239 2.311
N -1.862 -0.155 -3.719
H -4.127 0.289 -1.917
H 0.692 -2.640 3.232
C -0.384 1.790 -3.228
H 0.517 2.306 -3.566
O -2.454 1.321 -1.216
H 0.708 0.655 -1.747
C -0.127 -0.995 0.319
C 2.379 -2.332 1.924
H -4.383 1.535 -0.685
C 2.232 0.087 2.061
C 0.033 -1.186 1.818
H -0.970 -1.298 2.241
C 3.042 -1.090 2.543
H 0.465 1.786 1.256
H 2.791 2.290 2.063
SMILES: CO[C@]1(NC(=O)[C@H]2CCC[C@@H]3CC[C@H]32)CCCNC1